Computed positions (Å) and forces (eV/Å, ±0.009), distorted molecules. Atoms in the order of the SMILES, hydrogens last

C#C/C=C/C=N\CCO

Energy above the relaxed shape: 0.463 eV

| atom | x (Å) | y (Å) | z (Å) | Fx (eV/Å) | Fy (eV/Å) | Fz (eV/Å) |
| --- | --- | --- | --- | --- | --- | --- |
| C1 | 3.967 | -1.327 | -2.184 | -0.020 | -0.003 | 0.015 |
| C2 | 2.936 | -1.500 | -1.579 | 0.039 | -0.004 | -0.022 |
| C3 | 1.728 | -1.734 | -0.868 | -0.042 | 0.128 | 0.017 |
| C4 | 0.895 | -0.756 | -0.469 | 0.519 | -0.216 | -0.289 |
| C5 | -0.331 | -1.081 | 0.252 | 5.456 | -4.992 | -2.740 |
| N6 | -1.144 | -0.338 | 0.660 | -6.499 | 6.936 | 3.234 |
| C7 | -1.035 | 1.163 | 0.508 | 0.339 | -1.002 | -0.144 |
| C8 | -2.073 | 1.870 | 1.358 | 0.018 | -0.505 | 0.035 |
| O9 | -3.374 | 1.434 | 1.025 | -0.011 | -0.002 | 0.003 |
| H10 | 4.872 | -1.167 | -2.714 | 0.009 | 0.003 | -0.008 |
| H11 | 1.483 | -2.766 | -0.644 | -0.015 | -0.015 | 0.009 |
| H12 | 1.129 | 0.275 | -0.693 | -0.002 | -0.002 | -0.001 |
| H13 | -0.510 | -2.142 | 0.421 | 0.204 | -0.297 | -0.099 |
| H14 | -1.203 | 1.413 | -0.542 | 0.009 | -0.059 | 0.016 |
| H15 | -0.032 | 1.493 | 0.790 | -0.024 | 0.031 | -0.002 |
| H16 | -2.040 | 2.943 | 1.184 | 0.055 | -0.011 | -0.040 |
| H17 | -1.861 | 1.684 | 2.415 | -0.013 | 0.028 | 0.017 |
| H18 | -3.334 | 0.472 | 1.044 | -0.025 | -0.018 | -0.002 |

C#CC/C(Cc1ccc(C(F)(F)F)cc1)=N\O

Energy above the relaxed shape: 8.399 eV

| atom | x (Å) | y (Å) | z (Å) | Fx (eV/Å) | Fy (eV/Å) | Fz (eV/Å) |
| --- | --- | --- | --- | --- | --- | --- |
| C1 | -3.089 | -2.632 | -0.595 | 10.444 | 3.189 | -3.613 |
| C2 | -1.829 | -2.241 | -1.024 | -8.829 | -1.990 | 2.782 |
| C3 | -0.441 | -1.923 | -1.542 | -0.429 | -5.567 | 4.545 |
| C4 | -0.223 | -0.803 | -2.267 | -3.290 | 10.138 | 1.617 |
| C5 | -0.877 | 0.503 | -1.572 | 0.238 | -0.239 | 0.612 |
| C6 | -0.186 | 0.905 | -0.184 | -1.690 | -2.411 | -1.792 |
| C7 | -0.944 | 0.531 | 0.912 | -3.252 | 1.644 | -1.781 |
| C8 | -0.498 | 1.003 | 2.084 | 2.792 | -3.660 | 4.923 |
| C9 | 0.969 | 1.231 | 2.134 | -7.639 | 0.619 | 7.675 |
| C10 | 1.394 | 1.606 | 3.519 | 5.013 | -7.532 | 2.345 |
| F11 | 0.947 | 0.913 | 4.691 | -1.036 | -1.305 | -2.583 |
| F12 | 2.835 | 1.242 | 3.613 | -1.409 | -0.434 | -1.160 |
| F13 | 1.463 | 2.686 | 4.032 | -1.089 | 8.668 | 0.373 |
| C14 | 1.626 | 1.485 | 1.069 | 11.842 | 3.040 | 7.702 |
| C15 | 1.157 | 1.340 | -0.018 | -10.949 | -2.930 | -8.410 |
| N16 | 0.308 | -0.491 | -3.364 | 1.187 | -1.548 | 0.593 |
| O17 | 1.047 | -1.657 | -3.640 | 0.794 | -0.389 | -1.815 |
| H18 | -4.076 | -2.726 | -0.248 | -0.559 | -0.167 | 0.239 |
| H19 | -0.250 | -2.627 | -2.271 | 0.566 | -2.697 | -0.999 |
| H20 | 0.253 | -2.158 | -0.638 | -0.742 | 0.738 | -1.628 |
| H21 | -2.012 | 0.380 | -1.463 | 1.726 | -0.047 | 0.265 |
| H22 | -0.751 | 1.372 | -2.175 | 0.205 | 0.389 | -1.001 |
| H23 | -2.057 | 0.289 | 0.799 | 1.919 | -0.208 | 0.066 |
| H24 | -0.973 | 0.446 | 3.067 | 1.012 | 2.353 | -2.134 |
| H25 | 2.734 | 1.740 | 1.131 | -1.424 | -0.208 | 0.302 |
| H26 | 1.499 | 1.349 | -0.892 | 4.199 | 0.906 | -6.578 |
| H27 | 1.402 | -1.431 | -4.493 | 0.396 | -0.352 | -0.541 |

O=C(O)c1cc[nH]c(=O)c1

Energy above the relaxed shape: 0.169 eV

| atom | x (Å) | y (Å) | z (Å) | Fx (eV/Å) | Fy (eV/Å) | Fz (eV/Å) |
| --- | --- | --- | --- | --- | --- | --- |
| O1 | -1.404 | 2.242 | -1.316 | 1.274 | -0.563 | 1.191 |
| C2 | -0.543 | 1.949 | -0.483 | -2.136 | -0.413 | -1.836 |
| O3 | 0.126 | 2.848 | 0.182 | 0.393 | 2.451 | 0.486 |
| C4 | -0.183 | 0.539 | -0.125 | -1.240 | 0.605 | -1.644 |
| C5 | -0.892 | -0.481 | -0.854 | 0.433 | -0.875 | 0.844 |
| C6 | -0.572 | -1.776 | -0.548 | 0.388 | 0.731 | -0.122 |
| N7 | 0.412 | -2.046 | 0.368 | 0.169 | 0.535 | 0.210 |
| C8 | 1.137 | -1.074 | 1.083 | 0.123 | -0.601 | 0.294 |
| O9 | 1.973 | -1.411 | 1.911 | -0.176 | 0.009 | -0.286 |
| C10 | 0.785 | 0.291 | 0.761 | 0.087 | -1.047 | 0.148 |
| H11 | -0.207 | 3.751 | -0.096 | 0.479 | -1.543 | 0.333 |
| H12 | -1.661 | -0.257 | -1.570 | 0.030 | 0.190 | -0.019 |
| H13 | -0.996 | -2.630 | -1.041 | -0.192 | -0.128 | -0.030 |
| H14 | 0.685 | -2.992 | 0.589 | -0.132 | 0.043 | -0.073 |
| H15 | 1.302 | 1.069 | 1.247 | 0.498 | 0.607 | 0.504 |

ClBCc1ccco1

Energy above the relaxed shape: 0.769 eV

| atom | x (Å) | y (Å) | z (Å) | Fx (eV/Å) | Fy (eV/Å) | Fz (eV/Å) |
| --- | --- | --- | --- | --- | --- | --- |
| Cl1 | 0.550 | -1.499 | 2.376 | 0.021 | 0.006 | -0.019 |
| B2 | 1.820 | -0.926 | 1.334 | -0.038 | -0.008 | 0.043 |
| C3 | 1.515 | -0.211 | -0.023 | -0.001 | 0.058 | 0.017 |
| C4 | 0.105 | 0.151 | -0.301 | -0.749 | 0.616 | 0.308 |
| C5 | -0.836 | -0.325 | -1.154 | -0.522 | 0.456 | 0.236 |
| C6 | -2.030 | 0.426 | -0.901 | -0.226 | 2.191 | 2.056 |
| C7 | -1.787 | 1.391 | 0.146 | 5.792 | -9.064 | -6.479 |
| O8 | -0.420 | 1.148 | 0.465 | -0.822 | 0.919 | 0.560 |
| H9 | 2.935 | -1.130 | 1.684 | 0.008 | -0.001 | -0.007 |
| H10 | 1.873 | -0.884 | -0.809 | -0.009 | 0.000 | -0.008 |
| H11 | 2.161 | 0.670 | -0.095 | -0.015 | -0.004 | 0.005 |
| H12 | -0.697 | -1.114 | -1.872 | -0.073 | 0.020 | -0.010 |
| H13 | -2.984 | 0.329 | -1.388 | -0.018 | -0.126 | -0.128 |
| H14 | -2.274 | 2.062 | 0.599 | -3.345 | 4.938 | 3.425 |